**Reaction energies, calculated (isolated molecules, 298.15 K, ±0.6 kcal/mol)**

reaction	type	ΔH (kcal/mol)
O=CC1CC(=O)N(F)C1 + methanol, CO ⇌ COC(O)C1CC(=O)N(F)C1	addition of methanol to the carbonyl group	-14.2
O=CC1CC(=O)N(F)C1 + hydrogen, [H][H] ⇌ O=C1CC(CO)CN1F	hydrogenation of the C=O bond	-19.1
O=CC1CC(=O)N(F)C1 + hydrogen peroxide, OO ⇌ O=C(O)C1CC(=O)N(F)C1 + water, O	oxidation of the C(=O)-H group with hydrogen peroxide	-88.7
O=CC1CC(=O)N(F)C1 + water, O ⇌ O=C1CC(C(O)O)CN1F	hydration of the carbonyl group	-9.6
O=CC1CC(=O)N(F)C1 + hydroxylamine, NO ⇌ O=C1CC(C=NO)CN1F + water, O	oxime formation	-13.6
O=CC1CC(=O)N(F)C1 + hydrogen cyanide, C#N ⇌ N#CC(O)C1CC(=O)N(F)C1	addition of hydrogen cyanide to the carbonyl group	-13.8
O=CC1CC(=O)N(F)C1 + chlorine, ClCl ⇌ O=CC1CN(F)C(=O)C1Cl + hydrogen chloride, Cl	chlorination of a saturated carbon	-24.5
O=CC1CC(=O)N(F)C1 + chlorine, ClCl ⇌ O=CC1(Cl)CC(=O)N(F)C1 + hydrogen chloride, Cl	chlorination of a saturated carbon	-27.1